Proton affinities (calculated, gas phase, 298.15 K, ±0.4 kcal/mol)

**C1CC1C1CO1**

| ion formed | atom | proton affinity (kcal/mol) |
| --- | --- | --- |
| C1CC1C1C[OH+]1 | O | 195.0 |

**C1OC1C1CC1C1CO1**

| ion formed | atom | proton affinity (kcal/mol) |
| --- | --- | --- |
| C1OC1C1CC1C1C[OH+]1 | O | 207.0 |